Enthalpies of isomers of C7H12O2 (computed, gas phase, 298.15 K, from a machine-learned potential, ±0.008 eV)

isomer: ΔH relative to the lowest isomer listed (eV)
- CC(C)/C=C/CC(=O)O: 0.000
- CC(C)/C=C\CC(=O)O: 0.066